**Bond dissociation enthalpies of COc1c(O)cc(CCO)cc1NC(=O)C1CC2CCC2C1 (computed, isolated molecules, 298.15 K, from a machine-learned potential, ±0.7 kcal/mol)**

{"bond": "C-H", "radicals_formed": "COc1c(O)[c]c(CCO)cc1NC(=O)C1CC2CCC2C1 + [H]", "bond_dissociation_enthalpy_kcal_per_mol": 115.2}
{"bond": "C-H", "radicals_formed": "COc1c(NC(=O)C2CC3CCC3C2)[c]c(CCO)cc1O + [H]", "bond_dissociation_enthalpy_kcal_per_mol": 113.9}
{"bond": "C-O", "radicals_formed": "COc1[c]cc(CCO)cc1NC(=O)C1CC2CCC2C1 + [OH]", "bond_dissociation_enthalpy_kcal_per_mol": 109.5}
{"bond": "C-N", "radicals_formed": "COc1[c]cc(CCO)cc1O + [NH]C(=O)C1CC2CCC2C1", "bond_dissociation_enthalpy_kcal_per_mol": 108.3}
{"bond": "O-H", "radicals_formed": "COc1c(O)cc(CC[O])cc1NC(=O)C1CC2CCC2C1 + [H]", "bond_dissociation_enthalpy_kcal_per_mol": 104.6}
{"bond": "C-C", "radicals_formed": "COc1c(O)c[c]cc1NC(=O)C1CC2CCC2C1 + [CH2]CO", "bond_dissociation_enthalpy_kcal_per_mol": 103.5}
{"bond": "C-O", "radicals_formed": "C[O] + O=C(Nc1[c]c(O)cc(CCO)c1)C1CC2CCC2C1", "bond_dissociation_enthalpy_kcal_per_mol": 103.0}
{"bond": "C-H", "radicals_formed": "COc1c(O)cc(CCO)cc1NC(=O)C1C[C]2CCC2C1 + [H]", "bond_dissociation_enthalpy_kcal_per_mol": 101.9}
{"bond": "C-H", "radicals_formed": "COc1c(O)cc(CCO)cc1NC(=O)C1CC2[CH]CC2C1 + [H]", "bond_dissociation_enthalpy_kcal_per_mol": 98.9}
{"bond": "C-H", "radicals_formed": "COc1c(O)cc(CCO)cc1NC(=O)C1[CH]C2CCC2C1 + [H]", "bond_dissociation_enthalpy_kcal_per_mol": 98.7}
{"bond": "C-H", "radicals_formed": "[CH2]Oc1c(O)cc(CCO)cc1NC(=O)C1CC2CCC2C1 + [H]", "bond_dissociation_enthalpy_kcal_per_mol": 97.8}
{"bond": "N-H", "radicals_formed": "COc1c(O)cc(CCO)cc1[N]C(=O)C1CC2CCC2C1 + [H]", "bond_dissociation_enthalpy_kcal_per_mol": 96.3}
{"bond": "C-H", "radicals_formed": "COc1c(O)cc(C[CH]O)cc1NC(=O)C1CC2CCC2C1 + [H]", "bond_dissociation_enthalpy_kcal_per_mol": 95.6}
{"bond": "C-O", "radicals_formed": "[CH2]Cc1cc(O)c(OC)c(NC(=O)C2CC3CCC3C2)c1 + [OH]", "bond_dissociation_enthalpy_kcal_per_mol": 95.0}
{"bond": "C-H", "radicals_formed": "COc1c(O)cc([CH]CO)cc1NC(=O)C1CC2CCC2C1 + [H]", "bond_dissociation_enthalpy_kcal_per_mol": 91.4}
{"bond": "C-H", "radicals_formed": "COc1c(O)cc(CCO)cc1NC(=O)[C]1CC2CCC2C1 + [H]", "bond_dissociation_enthalpy_kcal_per_mol": 90.5}
{"bond": "C-C", "radicals_formed": "COc1c(O)cc(CCO)cc1N[C]=O + [CH]1CC2CCC2C1", "bond_dissociation_enthalpy_kcal_per_mol": 86.7}
{"bond": "O-H", "radicals_formed": "COc1c([O])cc(CCO)cc1NC(=O)C1CC2CCC2C1 + [H]", "bond_dissociation_enthalpy_kcal_per_mol": 84.4}
{"bond": "C-N", "radicals_formed": "COc1c([NH])cc(CCO)cc1O + O=[C]C1CC2CCC2C1", "bond_dissociation_enthalpy_kcal_per_mol": 83.1}
{"bond": "C-C", "radicals_formed": "[CH2]c1cc(O)c(OC)c(NC(=O)C2CC3CCC3C2)c1 + [CH2]O", "bond_dissociation_enthalpy_kcal_per_mol": 74.9}
{"bond": "C-O", "radicals_formed": "[CH3] + [O]c1c(O)cc(CCO)cc1NC(=O)C1CC2CCC2C1", "bond_dissociation_enthalpy_kcal_per_mol": 48.5}